Calculated bond dissociation enthalpy by substituent (isolated molecules, 298.15 K, ±1.8 kJ/mol)

substituent: molecule | product | bond dissociation enthalpy (kJ/mol)
isopropenyl: C=C(C)C(Br)CO | C=C(C)C(Br)C[O] + [H] | 446.3
isopropyl: CC(C)C(Br)CO | CC(C)C(Br)C[O] + [H] | 443.7
cyano: N#CC(Br)CO | N#CC(Br)C[O] + [H] | 450.4
hydroxymethyl: OCC(Br)CO | [O]CC(Br)CO + [H] | 442.2
carboxy: O=C(O)C(Br)CO | [O]CC(Br)C(=O)O + [H] | 450.7

mercapto: [SiH3]OCS | [SiH3] + [O]CS | 460.1
trifluoromethyl: FC(F)(F)CO[SiH3] | [O]CC(F)(F)F + [SiH3] | 473.5
isopropyl: CC(C)CO[SiH3] | CC(C)C[O] + [SiH3] | 469.1
allyl: C=CCCO[SiH3] | C=CCC[O] + [SiH3] | 469.4
H: CO[SiH3] | C[O] + [SiH3] | 467.5

oxiranyl: CCC(=N)OCC1CO1 | CC[C]=N + [O]CC1CO1 | 409.9
cyano: CCC(=N)OCC#N | CC[C]=N + N#CC[O] | 414.6
H: CCC(=N)OC | CC[C]=N + C[O] | 408.4
chloromethyl: CCC(=N)OCCCl | CC[C]=N + [O]CCCl | 409.2
carboxymethyl: CCC(=N)OCCC(=O)O | CC[C]=N + [O]CCC(=O)O | 411.5